# Isomers, calculated (isolated molecules, 298.15 K)

## C8H12OS (±0.02 eV)

{"isomer": "C=C[C@@H](C)S/C=C/C(C)=O", "enthalpy_above_the_lowest_of_these_ev": 0.000}
{"isomer": "C=CCS/C=C\\CC(C)=O", "enthalpy_above_the_lowest_of_these_ev": 0.165}

## C10H9F3N2O3 (±0.03 eV)

{"isomer": "O=C(O)CNC(=O)Nc1ccc(C(F)(F)F)cc1", "enthalpy_above_the_lowest_of_these_ev": 0.000}
{"isomer": "CC(=O)Nc1cc(OC(C)=O)nc(C(F)(F)F)c1", "enthalpy_above_the_lowest_of_these_ev": 0.517}
{"isomer": "CC(=O)ONC(=O)Nc1ccc(C(F)(F)F)cc1", "enthalpy_above_the_lowest_of_these_ev": 1.750}

## C6H9ClO2 (±0.008 eV)

{"isomer": "C=C[C@@H](O)O/C=C\\CCl", "enthalpy_above_the_lowest_of_these_ev": 0.000}
{"isomer": "C=C[C@@H](O)O/C=C/CCl", "enthalpy_above_the_lowest_of_these_ev": 0.004}

## C15H13NSi (±0.012 eV)

{"isomer": "N#Cc1ccc(/C=C/c2cccc([SiH3])c2)cc1", "enthalpy_above_the_lowest_of_these_ev": 0.000}
{"isomer": "N#Cc1ccc(/C=C\\c2cccc([SiH3])c2)cc1", "enthalpy_above_the_lowest_of_these_ev": 0.117}

## C16H16N4OS (±0.04 eV)

{"isomer": "O=C(Nc1cnnnc1)c1ccc2c(c1)[C@@H]1CCCC[C@@H]1S2", "enthalpy_above_the_lowest_of_these_ev": 0.000}
{"isomer": "Sc1cccc(CCCc2cnccn2)c1Cc1ncon1", "enthalpy_above_the_lowest_of_these_ev": 0.290}

## C9H16O (±0.009 eV)

{"isomer": "CC/C=C/[C@@H]1C[C@H]1CCO", "enthalpy_above_the_lowest_of_these_ev": 0.000}
{"isomer": "CC/C=C/[C@@H]1C[C@@H]1CCO", "enthalpy_above_the_lowest_of_these_ev": 0.044}
{"isomer": "CC/C=C\\[C@@H]1C[C@H]1CCO", "enthalpy_above_the_lowest_of_these_ev": 0.088}
{"isomer": "CC/C=C\\[C@@H]1C[C@@H]1CCO", "enthalpy_above_the_lowest_of_these_ev": 0.103}

## C13H18O (±0.01 eV)

{"isomer": "OC[C@@H]1CC[C@@H](Cc2ccccc2)C1", "enthalpy_above_the_lowest_of_these_ev": 0.000}
{"isomer": "OC[C@@H]1CC[C@H](Cc2ccccc2)C1", "enthalpy_above_the_lowest_of_these_ev": 0.006}

## C5H4ClN3O (±0.009 eV)

{"isomer": "O/N=C\\c1nccnc1Cl", "enthalpy_above_the_lowest_of_these_ev": 0.000}
{"isomer": "O/N=C/c1nccnc1Cl", "enthalpy_above_the_lowest_of_these_ev": 0.016}